Calculated positions (Å) and forces (eV/Å, ±0.009), distorted molecules. Atoms in the order of the SMILES, hydrogens last

**C[Si](C)(C)[C@H](Br)CCC(F)(F)F**

Energy above the relaxed shape: 10.041 eV

C1: at (0.236, -1.315, -2.181); force (2.350, 0.728, 4.203)
Si2: at (-1.085, -0.704, -0.973); force (4.823, 7.166, -1.360)
C3: at (-1.854, 0.993, -1.729); force (8.437, 0.300, 7.015)
C4: at (-2.320, -1.723, -0.816); force (-10.557, -7.049, -1.963)
C5: at (-0.324, -0.383, 0.797); force (-2.524, 0.221, -2.235)
Br6: at (-1.835, 0.411, 1.792); force (0.292, -0.612, 0.376)
C7: at (0.653, 0.640, 0.642); force (5.266, 2.917, 2.495)
C8: at (1.606, 0.830, 2.040); force (-16.431, -16.978, -2.747)
C9: at (2.525, 1.549, 2.046); force (22.731, 14.738, 1.845)
F10: at (2.391, 2.969, 1.594); force (0.149, -4.199, 1.211)
F11: at (3.847, 1.071, 1.415); force (-3.806, 1.242, 0.352)
F12: at (3.191, 1.636, 3.459); force (-2.172, 0.412, -2.880)
H13: at (0.547, -2.278, -1.685); force (-0.001, 0.636, -0.666)
H14: at (1.183, -0.615, -2.140); force (-2.015, -1.401, -0.722)
H15: at (-0.220, -1.551, -3.072); force (-0.465, -0.151, -2.318)
H16: at (-0.730, 1.746, -1.701); force (-2.866, -2.119, -0.372)
H17: at (-2.376, 1.607, -1.120); force (-2.641, 1.428, 1.276)
H18: at (-1.943, 0.787, -2.641); force (-1.774, -0.933, -7.442)
H19: at (-3.321, -1.443, -0.269); force (2.246, -0.226, -0.639)
H20: at (-2.922, -1.970, -1.989); force (2.010, 1.057, 2.953)
H21: at (-2.153, -2.791, -0.598); force (0.230, 0.391, 0.398)
H22: at (0.042, -1.337, 1.128); force (0.027, -0.172, 0.903)
H23: at (0.575, 1.698, 0.375); force (-1.653, -0.433, -0.186)
H24: at (1.531, 0.393, 0.096); force (0.233, -1.097, -1.483)
H25: at (1.797, -0.337, 2.298); force (0.667, 2.712, -0.749)
H26: at (1.001, 0.934, 2.833); force (-2.560, 1.425, 2.732)

Bond to hydrogen, length, relaxed length, force on H away from its neighbour:
C1–H13 1.127 1.090 -0.837
C1–H14 1.178 1.090 -2.477
C1–H15 1.028 1.092 2.249
C3–H16 1.353 1.091 -3.567
C3–H17 1.010 1.089 3.002
C3–H18 0.939 1.091 7.599
C4–H19 1.175 1.089 -2.266
C4–H20 1.341 1.091 -3.679
C4–H21 1.103 1.090 -0.265
C5–H22 1.074 1.091 0.440
C7–H23 1.094 1.091 -0.256
C7–H24 1.063 1.094 1.209
C8–H25 1.210 1.090 -2.669
C8–H26 1.003 1.088 3.853

**O=C(O)C/C=N/CC1CC1**

Energy above the relaxed shape: 5.618 eV

O1: at (-2.993, -2.366, 2.445); force (-1.944, -0.746, 1.399)
C2: at (-2.218, -1.923, 1.696); force (1.279, -1.051, -5.828)
O3: at (-2.264, -2.135, 0.261); force (1.481, 1.368, 2.010)
C4: at (-1.042, -1.192, 2.111); force (2.443, 1.392, 8.805)
C5: at (0.065, -0.667, 1.398); force (2.770, 1.618, -2.528)
N6: at (-0.034, -0.874, 0.147); force (3.838, 0.656, -2.789)
C7: at (1.193, -0.379, -0.816); force (-3.404, 4.794, 3.587)
C8: at (0.452, 0.741, -1.761); force (7.397, 0.001, 5.865)
C9: at (1.329, 1.829, -2.262); force (0.961, -0.231, 1.357)
C10: at (0.218, 2.073, -1.212); force (3.826, 4.832, 3.591)
H11: at (-1.357, -1.651, -0.152); force (-2.071, -1.056, 1.492)
H12: at (-0.335, -1.820, 3.186); force (-2.284, 1.096, -3.040)
H13: at (-1.374, -0.376, 2.863); force (0.099, -1.045, -1.170)
H14: at (1.055, -0.021, 1.783); force (-2.855, -1.875, -0.263)
H15: at (2.058, 0.204, -0.054); force (-2.422, -1.709, -2.430)
H16: at (1.561, -1.151, -1.386); force (0.852, -1.853, -0.937)
H17: at (-0.305, 0.608, -2.288); force (-6.255, -2.897, -4.780)
H18: at (1.258, 2.237, -3.224); force (-0.473, 0.282, -1.188)
H19: at (2.374, 1.800, -1.909); force (-0.792, 0.080, -0.023)
H20: at (-0.473, 2.857, -1.499); force (-0.728, -0.991, -0.350)
H21: at (0.782, 2.667, -0.153); force (-1.719, -2.666, -2.780)

Bond to hydrogen, length, relaxed length, force on H away from its neighbour:
O3–H11 1.108 0.987 -2.713
C4–H12 1.432 1.090 -3.891
C4–H13 1.158 1.091 -1.524
C5–H14 1.243 1.095 -3.329
C7–H15 1.292 1.097 -3.826
C7–H16 1.028 1.091 2.217
C8–H17 0.932 1.081 8.198
C9–H18 1.047 1.078 1.233
C9–H19 1.103 1.080 -0.760
C10–H20 1.084 1.079 -0.160
C10–H21 1.339 1.081 -4.106